Reaction enthalpies from bond strengths (calculated, isolated molecules, 298.15 K, bond dissociation enthalpies in kcal/mol, ±0.6 kcal/mol)

COc1cccc2cc(S(C)(=O)=O)[nH]c12 + O (water) -> COO (methyl hydroperoxide) + CS(=O)(=O)c1cc2ccccc2[nH]1; broken O-C in COc1cccc2cc(S(C)(=O)=O)[nH]c12 103.4, O-H in O (water) 118.6; formed O-O in COO (methyl hydroperoxide) 44.1, C-H in CS(=O)(=O)c1cc2ccccc2[nH]1 114.1; ΔH 222.0 - 158.2 = 63.8 kcal/mol